Conformers, computed (gas phase, atoms numbered as in the SMILES, hydrogens last, ±0.1 kcal/mol):

O/N=C\c1cnncc1C(F)(F)F:

{"conformer": "1", "shape": "H14-O1-N2-C3 177°; N2-C3-C4-C5 37°; C8-C9-C10-F11 -5°", "energy_above_the_lowest_kcal_per_mol": 0.00}
{"conformer": "2", "shape": "H14-O1-N2-C3 179°; N2-C3-C4-C5 118°; C8-C9-C10-F11 42°", "energy_above_the_lowest_kcal_per_mol": 1.80}

C=Cc1cncc(OC(C)=O)c1:

{"conformer": "1", "shape": "C1-C2-C3-C4 177°; C6-C7-O8-C9 -69°; C7-O8-C9-C10 179°", "energy_above_the_lowest_kcal_per_mol": 0.00}
{"conformer": "2", "shape": "C1-C2-C3-C4 178°; C6-C7-O8-C9 -65°; C7-O8-C9-C10 -180°", "energy_above_the_lowest_kcal_per_mol": 0.01}
{"conformer": "3", "shape": "C1-C2-C3-C4 -22°; C6-C7-O8-C9 66°; C7-O8-C9-C10 -178°", "energy_above_the_lowest_kcal_per_mol": 0.53}
{"conformer": "4", "shape": "C1-C2-C3-C4 -20°; C6-C7-O8-C9 -64°; C7-O8-C9-C10 178°", "energy_above_the_lowest_kcal_per_mol": 0.55}
{"conformer": "5", "shape": "C1-C2-C3-C4 -179°; C6-C7-O8-C9 93°; C7-O8-C9-C10 -2°", "energy_above_the_lowest_kcal_per_mol": 4.07}

C=C[C@H](OC)O/C=C\CO:

{"conformer": "1", "shape": "C1-C2-C3-O4 143°; C2-C3-O4-C5 172°; C2-C3-O6-C7 67°; C3-O6-C7-C8 178°; C7-C8-C9-O10 122°", "energy_above_the_lowest_kcal_per_mol": 0.00}
{"conformer": "2", "shape": "C1-C2-C3-O4 123°; C2-C3-O4-C5 -60°; C2-C3-O6-C7 -175°; C3-O6-C7-C8 -178°; C7-C8-C9-O10 -61°", "energy_above_the_lowest_kcal_per_mol": 0.34}
{"conformer": "3", "shape": "C1-C2-C3-O4 142°; C2-C3-O4-C5 171°; C2-C3-O6-C7 66°; C3-O6-C7-C8 -166°; C7-C8-C9-O10 97°", "energy_above_the_lowest_kcal_per_mol": 0.81}
{"conformer": "4", "shape": "C1-C2-C3-O4 -7°; C2-C3-O4-C5 173°; C2-C3-O6-C7 -139°; C3-O6-C7-C8 -173°; C7-C8-C9-O10 -117°", "energy_above_the_lowest_kcal_per_mol": 1.55}
{"conformer": "5", "shape": "C1-C2-C3-O4 -127°; C2-C3-O4-C5 173°; C2-C3-O6-C7 64°; C3-O6-C7-C8 -162°; C7-C8-C9-O10 122°", "energy_above_the_lowest_kcal_per_mol": 1.88}

O=C(c1ccnc2cncnc12)N1CN[C@H]2NCC[C@@H]2C1:

{"conformer": "1", "shape": "O1-C2-C3-C4 -68°; O1-C2-N13-C14 -170°", "energy_above_the_lowest_kcal_per_mol": 0.00}
{"conformer": "2", "shape": "O1-C2-C3-C4 60°; O1-C2-N13-C14 -177°", "energy_above_the_lowest_kcal_per_mol": 1.65}
{"conformer": "3", "shape": "O1-C2-C3-C4 -60°; O1-C2-N13-C14 -6°", "energy_above_the_lowest_kcal_per_mol": 1.82}
{"conformer": "4", "shape": "O1-C2-C3-C4 -70°; O1-C2-N13-C14 -168°", "energy_above_the_lowest_kcal_per_mol": 2.66}
{"conformer": "5", "shape": "O1-C2-C3-C4 57°; O1-C2-N13-C14 -170°", "energy_above_the_lowest_kcal_per_mol": 3.62}

C[C@H](C[N+](=O)[O-])[N+](=O)[O-]:

{"conformer": "1", "shape": "C1-C2-C3-N4 67°; C2-C3-N4-O5 -130°; C1-C2-N7-O8 -71°", "energy_above_the_lowest_kcal_per_mol": 0.00}
{"conformer": "2", "shape": "C1-C2-C3-N4 -52°; C2-C3-N4-O5 -40°; C1-C2-N7-O8 173°", "energy_above_the_lowest_kcal_per_mol": 0.46}

COC(=O)C(COC(F)(F)F)(OC)OC:

{"conformer": "1", "shape": "C1-O2-C3-O4 -1°; O2-C3-C5-C6 -137°; C3-C5-C6-O7 68°; C5-C6-O7-C8 173°; C6-O7-C8-F9 58°", "energy_above_the_lowest_kcal_per_mol": 0.00}
{"conformer": "2", "shape": "C1-O2-C3-O4 -1°; O2-C3-C5-C6 -46°; C3-C5-C6-O7 -61°; C5-C6-O7-C8 180°; C6-O7-C8-F9 -58°", "energy_above_the_lowest_kcal_per_mol": 0.28}
{"conformer": "3", "shape": "C1-O2-C3-O4 3°; O2-C3-C5-C6 135°; C3-C5-C6-O7 -87°; C5-C6-O7-C8 92°; C6-O7-C8-F9 56°", "energy_above_the_lowest_kcal_per_mol": 0.96}
{"conformer": "4", "shape": "C1-O2-C3-O4 -2°; O2-C3-C5-C6 -49°; C3-C5-C6-O7 -46°; C5-C6-O7-C8 175°; C6-O7-C8-F9 61°", "energy_above_the_lowest_kcal_per_mol": 1.47}
{"conformer": "5", "shape": "C1-O2-C3-O4 -1°; O2-C3-C5-C6 -133°; C3-C5-C6-O7 51°; C5-C6-O7-C8 179°; C6-O7-C8-F9 -62°", "energy_above_the_lowest_kcal_per_mol": 2.78}